Computed conformers (isolated molecules, atoms numbered as in the SMILES, hydrogens last, ±0.4 kJ/mol)

NC(=O)/C=C\[C@H](O)[C@H]1CO1:

| conformer | shape | energy above the lowest (kJ/mol) |
| --- | --- | --- |
| 1 | H11-N1-C2-O3 170°; N1-C2-C4-C5 167°; C4-C5-C6-O7 -158°; C5-C6-O7-H16 -162°; C5-C6-C8-C9 84°; hydrogen bond O7-H···O10 2.16 Å | 0.0 |
| 2 | H11-N1-C2-O3 -4°; N1-C2-C4-C5 -166°; C4-C5-C6-O7 -64°; C5-C6-O7-H16 68°; C5-C6-C8-C9 -135°; hydrogen bond O7-H···O3 1.86 Å | 2.2 |
| 3 | H11-N1-C2-O3 180°; N1-C2-C4-C5 179°; C4-C5-C6-O7 45°; C5-C6-O7-H16 -58°; C5-C6-C8-C9 -140°; hydrogen bond O7-H···O3 1.77 Å | 4.1 |
| 4 | H11-N1-C2-O3 -172°; N1-C2-C4-C5 34°; C4-C5-C6-O7 -81°; C5-C6-O7-H16 -163°; C5-C6-C8-C9 86°; hydrogen bond N1-H···O7 2.06 Å; hydrogen bond O7-H···O10 2.15 Å | 6.3 |

19
NC(=O)/C=C\[C@H](O)[C@H]1CO1 conformer 1, 0.0 kJ/mol
N 1.966 -2.826 -0.690
C 1.304 -1.730 -0.228
O 1.717 -1.078 0.717
C 0.071 -1.393 -0.980
C -0.846 -0.522 -0.548
C -0.822 0.280 0.717
O -2.162 0.634 1.004
C 0.027 1.526 0.543
C -0.534 2.734 -0.051
O -0.375 2.618 1.374
H 1.554 -3.436 -1.369
H 2.759 -3.147 -0.166
H -0.093 -1.902 -1.921
H -1.723 -0.344 -1.158
H -0.388 -0.305 1.530
H -2.111 1.366 1.629
H 1.093 1.346 0.503
H 0.126 3.453 -0.517
H -1.562 2.725 -0.388

19
NC(=O)/C=C\[C@H](O)[C@H]1CO1 conformer 2, 2.2 kJ/mol
N 1.900 -3.072 0.085
C 1.235 -1.950 -0.285
O 0.502 -1.941 -1.267
C 1.481 -0.773 0.580
C 0.740 0.341 0.567
C -0.454 0.616 -0.321
O -0.114 0.672 -1.689
C -1.050 1.950 0.027
C -2.489 2.119 0.177
O -1.636 2.022 1.327
H 1.729 -3.916 -0.430
H 2.423 -3.113 0.937
H 2.307 -0.846 1.277
H 1.006 1.122 1.271
H -1.205 -0.160 -0.136
H 0.139 -0.236 -1.914
H -0.447 2.808 -0.250
H -2.933 3.093 0.025
H -3.135 1.265 0.018

19
NC(=O)/C=C\[C@H](O)[C@H]1CO1 conformer 3, 4.1 kJ/mol
N 0.012 -2.357 2.449
C -0.260 -1.386 1.546
O -1.231 -1.474 0.801
C 0.715 -0.270 1.540
C 0.701 0.803 0.739
C -0.284 1.191 -0.342
O -1.637 1.050 0.005
C 0.046 0.436 -1.610
C -0.035 1.098 -2.905
O 1.235 0.861 -2.281
H 0.802 -2.306 3.062
H -0.605 -3.146 2.499
H 1.535 -0.361 2.242
H 1.538 1.483 0.846
H -0.130 2.251 -0.549
H -1.759 0.118 0.253
H -0.088 -0.640 -1.557
H -0.218 0.511 -3.795
H -0.338 2.137 -2.944

19
NC(=O)/C=C\[C@H](O)[C@H]1CO1 conformer 4, 6.3 kJ/mol
N -0.131 1.418 2.251
C -1.417 1.024 2.084
O -2.222 0.969 2.998
C -1.833 0.652 0.698
C -1.091 0.057 -0.240
C 0.351 -0.340 -0.093
O 1.165 0.807 -0.315
C 0.714 -1.431 -1.072
C 1.136 -1.115 -2.431
O 2.098 -1.471 -1.419
H 0.479 1.576 1.465
H 0.134 1.735 3.165
H -2.875 0.864 0.500
H -1.552 -0.161 -1.196
H 0.528 -0.717 0.919
H 2.054 0.470 -0.490
H 0.270 -2.400 -0.873
H 1.015 -1.855 -3.210
H 1.175 -0.080 -2.742

NC(=O)/C=C\[C@H](O)[C@@H]1CO1:

| conformer | shape | energy above the lowest (kJ/mol) |
| --- | --- | --- |
| 1 | H11-N1-C2-O3 170°; N1-C2-C4-C5 168°; C4-C5-C6-O7 -155°; C5-C6-O7-H16 -83°; C5-C6-C8-C9 154°; hydrogen bond O7-H···O10 2.14 Å | 0.0 |
| 2 | H11-N1-C2-O3 -177°; N1-C2-C4-C5 -172°; C4-C5-C6-O7 -58°; C5-C6-O7-H16 69°; C5-C6-C8-C9 38°; hydrogen bond O7-H···O3 1.82 Å | 1.6 |
| 3 | H11-N1-C2-O3 -175°; N1-C2-C4-C5 -170°; C4-C5-C6-O7 30°; C5-C6-O7-H16 -56°; C5-C6-C8-C9 37°; hydrogen bond O7-H···O3 1.76 Å | 2.4 |
| 4 | H11-N1-C2-O3 8°; N1-C2-C4-C5 166°; C4-C5-C6-O7 -149°; C5-C6-O7-H16 -174°; C5-C6-C8-C9 -111° | 2.6 |
| 5 | H11-N1-C2-O3 -3°; N1-C2-C4-C5 -165°; C4-C5-C6-O7 -69°; C5-C6-O7-H16 68°; C5-C6-C8-C9 131°; hydrogen bond O7-H···O3 1.90 Å | 2.9 |

19
NC(=O)/C=C\[C@H](O)[C@@H]1CO1 conformer 1, 0.0 kJ/mol
N 2.919 -1.273 1.498
C 1.877 -0.720 0.820
O 2.009 -0.259 -0.303
C 0.584 -0.749 1.545
C -0.491 -0.053 1.158
C -0.605 0.866 -0.030
O -1.621 1.822 0.197
C -0.900 0.068 -1.285
C -1.586 0.683 -2.413
O -2.298 -0.172 -1.498
H 2.840 -1.518 2.466
H 3.832 -1.203 1.087
H 0.524 -1.360 2.437
H -1.395 -0.132 1.751
H 0.328 1.404 -0.177
H -2.451 1.388 -0.038
H -0.255 -0.783 -1.457
H -1.858 1.728 -2.356
H -1.455 0.266 -3.402

19
NC(=O)/C=C\[C@H](O)[C@@H]1CO1 conformer 2, 1.6 kJ/mol
N -0.022 1.673 -3.181
C -0.374 1.075 -2.018
O -1.553 0.926 -1.717
C 0.768 0.627 -1.188
C 0.672 -0.114 -0.077
C -0.600 -0.608 0.567
O -1.491 0.425 0.927
C -0.339 -1.370 1.843
C 0.705 -0.981 2.780
O 0.872 -2.121 1.923
H 0.934 1.758 -3.465
H -0.752 1.972 -3.801
H 1.755 0.903 -1.540
H 1.598 -0.425 0.389
H -1.085 -1.292 -0.142
H -1.809 0.783 0.084
H -1.211 -1.878 2.236
H 0.592 -1.216 3.830
H 1.342 -0.136 2.549

19
NC(=O)/C=C\[C@H](O)[C@@H]1CO1 conformer 3, 2.4 kJ/mol
N 3.110 -0.460 -0.422
C 1.814 -0.387 -0.034
O 1.292 -1.303 0.592
C 1.112 0.837 -0.490
C -0.095 1.273 -0.108
C -1.048 0.739 0.931
O -0.472 0.092 2.033
C -2.110 -0.144 0.304
C -1.826 -1.044 -0.807
O -2.536 0.186 -1.019
H 3.572 0.310 -0.864
H 3.649 -1.250 -0.118
H 1.636 1.417 -1.241
H -0.460 2.157 -0.617
H -1.559 1.613 1.344
H 0.088 -0.619 1.680
H -2.911 -0.406 0.986
H -0.829 -1.074 -1.225
H -2.425 -1.937 -0.924

19
NC(=O)/C=C\[C@H](O)[C@@H]1CO1 conformer 4, 2.6 kJ/mol
N -1.387 -1.813 -2.426
C -0.847 -0.976 -1.496
O -1.069 0.224 -1.506
C -0.006 -1.658 -0.481
C 0.828 -1.034 0.357
C 1.080 0.435 0.478
O 2.437 0.563 0.887
C 0.190 1.060 1.521
C -0.874 1.982 1.148
O 0.382 2.474 1.645
H -1.873 -1.392 -3.196
H -1.065 -2.757 -2.520
H -0.065 -2.738 -0.444
H 1.410 -1.635 1.045
H 0.907 0.942 -0.471
H 2.579 1.497 1.067
H 0.137 0.539 2.472
H -1.057 2.161 0.098
H -1.708 2.126 1.822

CN(CO)C[Si](C)(C)[C@H]1CCN[C@H](C=O)CC1:

| conformer | shape | energy above the lowest (kJ/mol) |
| --- | --- | --- |
| 1 | C1-N2-C3-O4 -167°; N2-C3-O4-H23 55°; C1-N2-C5-Si6 81°; N2-C5-Si6-C7 -64°; C5-Si6-C9-C10 -78° | 0.0 |
| 2 | C1-N2-C3-O4 -169°; N2-C3-O4-H23 52°; C1-N2-C5-Si6 92°; N2-C5-Si6-C7 69°; C5-Si6-C9-C10 71°; hydrogen bond N12-H···O15 2.18 Å | 0.8 |
| 3 | C1-N2-C3-O4 -68°; N2-C3-O4-H23 -53°; C1-N2-C5-Si6 66°; N2-C5-Si6-C7 36°; C5-Si6-C9-C10 -75° | 2.4 |
| 4 | C1-N2-C3-O4 -67°; N2-C3-O4-H23 -55°; C1-N2-C5-Si6 67°; N2-C5-Si6-C7 173°; C5-Si6-C9-C10 173° | 6.7 |
| 5 | C1-N2-C3-O4 -167°; N2-C3-O4-H23 55°; C1-N2-C5-Si6 89°; N2-C5-Si6-C7 -169°; C5-Si6-C9-C10 -76° | 7.5 |

C=CCCC(=O)C(=O)CS(C)(=O)=O:

| conformer | shape | energy above the lowest (kJ/mol) |
| --- | --- | --- |
| 1 | C1-C2-C3-C4 -119°; C2-C3-C4-C5 -177°; C3-C4-C5-O6 0°; C4-C5-C7-O8 29°; C5-C7-C9-S10 89° | 0.0 |
| 2 | C1-C2-C3-C4 -123°; C2-C3-C4-C5 68°; C3-C4-C5-O6 -96°; C4-C5-C7-O8 21°; C5-C7-C9-S10 77° | 0.2 |
| 3 | C1-C2-C3-C4 -1°; C2-C3-C4-C5 75°; C3-C4-C5-O6 7°; C4-C5-C7-O8 -27°; C5-C7-C9-S10 -94° | 0.4 |
| 4 | C1-C2-C3-C4 1°; C2-C3-C4-C5 180°; C3-C4-C5-O6 2°; C4-C5-C7-O8 -28°; C5-C7-C9-S10 -89° | 0.5 |
| 5 | C1-C2-C3-C4 -115°; C2-C3-C4-C5 -66°; C3-C4-C5-O6 108°; C4-C5-C7-O8 -19°; C5-C7-C9-S10 -94° | 1.1 |

CCC/N=C/[SiH3]:

| conformer | shape | energy above the lowest (kJ/mol) |
| --- | --- | --- |
| 1 | C1-C2-C3-N4 175°; C2-C3-N4-C5 116° | 0.0 |
| 2 | C1-C2-C3-N4 -62°; C2-C3-N4-C5 -121° | 0.8 |

17
CCC/N=C/[SiH3] conformer 1, 0.0 kJ/mol
C -1.839 1.579 1.689
C -1.272 0.914 0.444
C -0.271 -0.176 0.797
N 0.172 -0.866 -0.403
C 1.407 -0.779 -0.713
Si 2.038 -1.633 -2.258
H -1.045 2.013 2.298
H -2.374 0.858 2.307
H -2.532 2.377 1.429
H -2.071 0.474 -0.153
H -0.777 1.655 -0.187
H -0.757 -0.914 1.438
H 0.576 0.253 1.349
H 2.094 -0.207 -0.069
H 0.933 -2.362 -2.898
H 2.596 -0.626 -3.182
H 3.125 -2.562 -1.888

17
CCC/N=C/[SiH3] conformer 2, 0.8 kJ/mol
C -0.130 -1.755 -1.759
C 1.056 -0.982 -1.200
C 0.945 -0.730 0.299
N -0.222 0.086 0.595
C -0.030 1.197 1.193
Si -1.500 2.291 1.590
H -0.016 -1.925 -2.829
H -1.057 -1.212 -1.593
H -0.219 -2.726 -1.272
H 1.152 -0.021 -1.709
H 1.981 -1.531 -1.383
H 1.862 -0.264 0.680
H 0.807 -1.686 0.811
H 0.991 1.501 1.475
H -1.324 3.607 0.944
H -1.569 2.508 3.050
H -2.728 1.641 1.109

Cc1cccc(NC(=O)CN)c1:

| conformer | shape | energy above the lowest (kJ/mol) |
| --- | --- | --- |
| 1 | C5-C6-N7-C8 177°; C6-N7-C8-O9 0°; N7-C8-C10-N11 -14°; C8-C10-N11-H22 -89°; hydrogen bond N7-H···N11 2.10 Å | 0.0 |
| 2 | C5-C6-N7-C8 0°; C6-N7-C8-O9 -1°; N7-C8-C10-N11 15°; C8-C10-N11-H22 -151°; hydrogen bond N7-H···N11 2.10 Å | 0.5 |
| 3 | C5-C6-N7-C8 180°; C6-N7-C8-O9 1°; N7-C8-C10-N11 180°; C8-C10-N11-H22 -57° | 10.6 |
| 4 | C5-C6-N7-C8 179°; C6-N7-C8-O9 2°; N7-C8-C10-N11 -169°; C8-C10-N11-H22 66° | 10.6 |
| 5 | C5-C6-N7-C8 0°; C6-N7-C8-O9 0°; N7-C8-C10-N11 -180°; C8-C10-N11-H22 -57° | 11.1 |